Computed reaction enthalpies from bond strengths (isolated molecules, 298.15 K, bond dissociation enthalpies in kJ/mol, machine-learned potential, ±2 kJ/mol)

C=CN1CCOC([N+](=O)[O-])C1 + CCl -> C + C=CN1CC(Cl)OC([N+](=O)[O-])C1
Broken: H-C in C=CN1CCOC([N+](=O)[O-])C1 415.0, C-Cl in CCl 349.7
Formed: H-C in C 438.0, C-Cl in C=CN1CC(Cl)OC([N+](=O)[O-])C1 348.6
ΔH = 764.7 - 786.6 = -21.9 kJ/mol

CC(=O)C1CN(C(C)(C)C)CCO1 + O -> CC(C)(C)N1CCOC(O)C1 + CC=O
Broken: C-C in CC(=O)C1CN(C(C)(C)C)CCO1 341.2, O-H in O 496.4
Formed: C-O in CC(C)(C)N1CCOC(O)C1 422.9, C-H in CC=O 372.9
ΔH = 837.6 - 795.8 = 41.8 kJ/mol

CC(=O)C1CN(CO)CCO1 + C -> CC(=O)C1CN(C(C)O)CCO1 + [H][H]
Broken: C-H in CC(=O)C1CN(CO)CCO1 399.9, C-H in C 438.0
Formed: C-C in CC(=O)C1CN(C(C)O)CCO1 365.2, H-H in [H][H] 435.4
ΔH = 837.9 - 800.6 = 37.3 kJ/mol